Bond strengths (calculated, gas phase, 298.15 K, ±2 kJ/mol)

FC1CC1Br

bond  radicals formed    bond dissociation enthalpy (kJ/mol)
C-Br  FC1[CH]C1 + [Br]   319.0
C-H   FC1C[C]1Br + [H]   444.1
C-H   F[C]1CC1Br + [H]   451.6
C-H   FC1[CH]C1Br + [H]  454.3
C-F   [F] + BrC1[CH]C1   491.9

CC(C)(C)COC(=O)C(O)C(N)=O

bond  radicals formed                      bond dissociation enthalpy (kJ/mol)
C-C   CC(C)(C)COC(=O)[CH]O + N[C]=O        307.0
C-H   CC(C)(C)COC(=O)[C](O)C(N)=O + [H]    326.5
C-C   CC(C)(C)CO[C]=O + NC(=O)[CH]O        329.1
C-C   [CH3] + C[C](C)COC(=O)C(O)C(N)=O     367.4
C-O   CC(C)(C)COC(=O)[CH]C(N)=O + [OH]     368.6
C-C   C[C](C)C + [CH2]OC(=O)C(O)C(N)=O     376.2
C-O   [CH2]C(C)(C)C + NC(=O)C(O)C([O])=O   391.8
C-H   CC(C)(C)[CH]OC(=O)C(O)C(N)=O + [H]   416.9
C-O   CC(C)(C)C[O] + NC(=O)C(O)[C]=O       421.8
C-H   [CH2]C(C)(C)COC(=O)C(O)C(N)=O + [H]  428.6
C-N   CC(C)(C)COC(=O)C(O)[C]=O + [NH2]     430.4
O-H   CC(C)(C)COC(=O)C([O])C(N)=O + [H]    461.9
N-H   CC(C)(C)COC(=O)C(O)C([NH])=O + [H]   486.6

[N-]=[N+]=NC(=O)C1CC(C(=O)O)CO1

bond  radicals formed                           bond dissociation enthalpy (kJ/mol)
C-N   [N]=[N+]=[N-] + O=[C]C1CC(C(=O)O)CO1      328.9
C-H   [N-]=[N+]=NC(=O)[C]1CC(C(=O)O)CO1 + [H]   349.0
C-C   [N-]=[N+]=N[C]=O + O=C(O)C1C[CH]OC1       352.0
C-C   [N-]=[N+]=NC(=O)C1C[CH]CO1 + O=[C]O       379.3
C-H   [N-]=[N+]=NC(=O)C1C[C](C(=O)O)CO1 + [H]   383.0
C-H   [N-]=[N+]=NC(=O)C1CC(C(=O)O)[CH]O1 + [H]  398.3
C-H   [N-]=[N+]=NC(=O)C1[CH]C(C(=O)O)CO1 + [H]  420.0
C-O   [N-]=[N+]=NC(=O)C1CC([C]=O)CO1 + [OH]     461.6
O-H   [N-]=[N+]=NC(=O)C1CC(C([O])=O)CO1 + [H]   463.0

O=C(CCc1ccccc1)CO[N+](=O)[O-]

bond  radicals formed                           bond dissociation enthalpy (kJ/mol)
N-O   [O]CC(=O)CCc1ccccc1 + O=[N+][O-]          168.7
C-C   [CH2]C(=O)CO[N+](=O)[O-] + [CH2]c1ccccc1  303.6
C-O   [CH2]C(=O)CCc1ccccc1 + [O][N+](=O)[O-]    313.9
C-C   O=[C]CCc1ccccc1 + [CH2]O[N+](=O)[O-]      342.9
C-C   O=[C]CO[N+](=O)[O-] + [CH2]Cc1ccccc1      363.1
C-H   O=C(C[CH]c1ccccc1)CO[N+](=O)[O-] + [H]    369.4
C-H   O=C([CH]O[N+](=O)[O-])CCc1ccccc1 + [H]    374.5
C-H   O=C([CH]Cc1ccccc1)CO[N+](=O)[O-] + [H]    387.3
C-C   [CH2]CC(=O)CO[N+](=O)[O-] + [c]1ccccc1    435.5
C-H   O=C(CCc1[c]cccc1)CO[N+](=O)[O-] + [H]     469.7
C-H   O=C(CCc1c[c]ccc1)CO[N+](=O)[O-] + [H]     471.3
C-H   O=C(CCc1cc[c]cc1)CO[N+](=O)[O-] + [H]     472.2

O=C(CCl)c1cccc(-c2ccccc2)c1

bond  radicals formed                       bond dissociation enthalpy (kJ/mol)
C-Cl  [CH2]C(=O)c1cccc(-c2ccccc2)c1 + [Cl]  317.1
C-C   O=[C]c1cccc(-c2ccccc2)c1 + [CH2]Cl    333.5
C-H   O=C([CH]Cl)c1cccc(-c2ccccc2)c1 + [H]  377.9
C-C   O=[C]CCl + [c]1cccc(-c2ccccc2)c1      408.9
C-H   O=C(CCl)c1[c]c(-c2ccccc2)ccc1 + [H]   467.4
C-H   O=C(CCl)c1cccc(-c2[c]cccc2)c1 + [H]   471.4
C-H   O=C(CCl)c1[c]ccc(-c2ccccc2)c1 + [H]   471.6
C-H   O=C(CCl)c1cccc(-c2c[c]ccc2)c1 + [H]   471.8
C-H   O=C(CCl)c1cc[c]c(-c2ccccc2)c1 + [H]   471.8
C-H   O=C(CCl)c1c[c]cc(-c2ccccc2)c1 + [H]   472.1
C-H   O=C(CCl)c1cccc(-c2cc[c]cc2)c1 + [H]   473.0
C-C   O=C(CCl)c1c[c]ccc1 + [c]1ccccc1       496.0

COc1cocc1C(N)=O

bond  radicals formed            bond dissociation enthalpy (kJ/mol)
C-O   [CH3] + NC(=O)c1cocc1[O]   245.2
C-H   [CH2]Oc1cocc1C(N)=O + [H]  414.6
C-N   COc1cocc1[C]=O + [NH2]     424.0
C-O   C[O] + NC(=O)c1[c]coc1     448.1
C-C   COc1[c]coc1 + N[C]=O       466.6
N-H   COc1cocc1C([NH])=O + [H]   480.1
C-H   COc1[c]occ1C(N)=O + [H]    505.6
C-H   COc1co[c]c1C(N)=O + [H]    507.1

CS(=O)(=O)C1CCN(Cc2ccccc2)C1

bond  radicals formed                         bond dissociation enthalpy (kJ/mol)
C-N   CS(=O)(=O)C1CC[N]C1 + [CH2]c1ccccc1     288.0
C-S   C[S](=O)=O + [CH]1CCN(Cc2ccccc2)C1      300.7
C-S   [CH3] + O=[S](=O)C1CCN(Cc2ccccc2)C1     301.4
C-H   CS(=O)(=O)C1CCN([CH]c2ccccc2)C1 + [H]   360.6
C-H   CS(=O)(=O)C1[CH]N(Cc2ccccc2)CC1 + [H]   378.9
C-H   CS(=O)(=O)C1C[CH]N(Cc2ccccc2)C1 + [H]   383.7
C-C   [CH2]N1CCC(S(C)(=O)=O)C1 + [c]1ccccc1   404.4
C-H   CS(=O)(=O)C1[CH]CN(Cc2ccccc2)C1 + [H]   406.8
C-H   CS(=O)(=O)[C]1CCN(Cc2ccccc2)C1 + [H]    411.4
C-H   [CH2]S(=O)(=O)C1CCN(Cc2ccccc2)C1 + [H]  435.6
C-H   CS(=O)(=O)C1CCN(Cc2c[c]ccc2)C1 + [H]    471.1
C-H   CS(=O)(=O)C1CCN(Cc2[c]cccc2)C1 + [H]    472.5
C-H   CS(=O)(=O)C1CCN(Cc2cc[c]cc2)C1 + [H]    472.8